# Enthalpies of homolysis, calculated (gas phase, 298.15 K, machine-learned potential, ±0.5 kcal/mol)

## CC(C)COCCO

| bond | radicals formed | enthalpy of homolysis (kcal/mol) |
| --- | --- | --- |
| C-C | [CH2]OCC(C)C + [CH2]O | 85.1 |
| C-C | C[CH]C + [CH2]OCCO | 85.9 |
| C-O | [CH2]C(C)C + [O]CCO | 87.1 |
| C-O | CC(C)C[O] + [CH2]CO | 87.4 |
| C-C | [CH3] + C[CH]COCCO | 89.6 |
| C-H | CC(C)COC[CH]O + [H] | 95.1 |
| C-H | CC(C)[CH]OCCO + [H] | 95.8 |
| C-H | CC(C)CO[CH]CO + [H] | 96.0 |
| C-O | [CH2]COCC(C)C + [OH] | 96.2 |
| C-H | C[C](C)COCCO + [H] | 97.8 |
| C-H | [CH2]C(C)COCCO + [H] | 101.9 |
| O-H | CC(C)COCC[O] + [H] | 106.8 |

## CC(C)COCCc1ccccc1

| bond | radicals formed | enthalpy of homolysis (kcal/mol) |
| --- | --- | --- |
| C-C | [CH2]OCC(C)C + [CH2]c1ccccc1 | 75.1 |
| C-C | C[CH]C + [CH2]OCCc1ccccc1 | 85.8 |
| C-O | CC(C)C[O] + [CH2]Cc1ccccc1 | 86.7 |
| C-O | [CH2]C(C)C + [O]CCc1ccccc1 | 86.8 |
| C-C | [CH3] + C[CH]COCCc1ccccc1 | 89.7 |
| C-H | CC(C)COC[CH]c1ccccc1 + [H] | 90.4 |
| C-H | CC(C)CO[CH]Cc1ccccc1 + [H] | 95.1 |
| C-H | CC(C)[CH]OCCc1ccccc1 + [H] | 95.7 |
| C-H | C[C](C)COCCc1ccccc1 + [H] | 98.1 |
| C-H | [CH2]C(C)COCCc1ccccc1 + [H] | 101.8 |
| C-C | [CH2]COCC(C)C + [c]1ccccc1 | 103.9 |
| C-H | CC(C)COCCc1[c]cccc1 + [H] | 112.3 |
| C-H | CC(C)COCCc1c[c]ccc1 + [H] | 112.4 |
| C-H | CC(C)COCCc1cc[c]cc1 + [H] | 112.8 |

## CC(C)COCN

| bond | radicals formed | enthalpy of homolysis (kcal/mol) |
| --- | --- | --- |
| C-O | CC(C)C[O] + [CH2]N | 83.6 |
| C-C | C[CH]C + [CH2]OCN | 85.0 |
| C-O | [CH2]C(C)C + NC[O] | 85.9 |
| C-N | [CH2]OCC(C)C + [NH2] | 87.8 |
| C-C | [CH3] + C[CH]COCN | 89.7 |
| C-H | CC(C)CO[CH]N + [H] | 95.1 |
| C-H | CC(C)[CH]OCN + [H] | 95.2 |
| C-H | C[C](C)COCN + [H] | 97.9 |
| C-H | [CH2]C(C)COCN + [H] | 101.9 |
| N-H | CC(C)COC[NH] + [H] | 102.3 |

## CC(C)COCN(C)C

| bond | radicals formed | enthalpy of homolysis (kcal/mol) |
| --- | --- | --- |
| C-N | [CH2]OCC(C)C + C[N]C | 80.4 |
| C-N | C[N]COCC(C)C + [CH3] | 80.4 |
| C-O | CC(C)C[O] + [CH2]N(C)C | 81.3 |
| C-C | C[CH]C + [CH2]OCN(C)C | 85.2 |
| C-O | [CH2]C(C)C + CN(C)C[O] | 85.9 |
| C-C | [CH3] + C[CH]COCN(C)C | 89.5 |
| C-H | [CH2]N(C)COCC(C)C + [H] | 93.7 |
| C-H | CC(C)CO[CH]N(C)C + [H] | 94.6 |
| C-H | CC(C)[CH]OCN(C)C + [H] | 95.1 |
| C-H | C[C](C)COCN(C)C + [H] | 97.6 |
| C-H | [CH2]C(C)COCN(C)C + [H] | 101.8 |